Calculated geometry (gas phase, Å, at the energy minimum):

**C[C@@H]1CC[C@@H](S(=O)(=O)c2ccncn2)[C@@H](S)C1, C11H16N2O2S2**

33
C11H16N2O2S2
C 0.6170 3.5579 -2.0626
C 0.4803 2.2318 -1.3306
C -0.7793 1.4852 -1.7612
C -0.9388 0.1613 -1.0189
C -0.9411 0.4241 0.4827
S -1.3976 -0.9877 1.4866
O -1.0419 -0.6841 2.8463
O -2.7460 -1.3274 1.1460
C -0.3820 -2.3928 1.0217
C 0.3616 -3.0325 1.9981
C 1.0445 -4.1679 1.5814
N 1.0036 -4.6065 0.3228
C 0.2512 -3.8993 -0.5201
N -0.4641 -2.8114 -0.2349
C 0.3139 1.1486 0.9701
S 1.8459 0.1641 0.7846
C 0.4590 2.4498 0.1802
H -0.2283 4.2088 -1.8312
H 1.5302 4.0772 -1.7726
H 0.6392 3.4093 -3.1420
H 1.3468 1.6074 -1.5770
H -0.7527 1.2987 -2.8360
H -1.6496 2.1229 -1.5708
H -1.8591 -0.3452 -1.3045
H -0.1123 -0.5029 -1.2688
H -1.8010 1.0647 0.7232
H 0.3924 -2.6648 3.0119
H 1.6450 -4.7426 2.2742
H 0.2103 -4.2470 -1.5429
H 0.2157 1.3676 2.0302
H 1.7697 -0.4268 1.9814
H -0.3941 3.0915 0.4263
H 1.3615 2.9679 0.5064

Rotational constants (GHz): 0.676, 0.276, 0.260

**C[C@@H]1CC[C@@H](S(=O)(=O)c2ccncn2)[C@H](S)C1, C11H16N2O2S2**

33
C11H16N2O2S2
C 3.3409 -0.3494 2.6943
C 1.9489 0.0516 2.2312
C 0.9726 -1.1145 2.3177
C -0.4181 -0.7275 1.8317
C -0.3436 -0.1992 0.3962
S -2.0133 0.1957 -0.1322
O -2.9068 -0.7917 0.3970
O -2.2717 1.5912 0.0989
C -2.0044 -0.0477 -1.9068
C -2.6565 0.8617 -2.7196
C -2.6685 0.5479 -4.0723
N -2.0829 -0.5475 -4.5590
C -1.4894 -1.3413 -3.6684
N -1.4244 -1.1550 -2.3501
C 0.5984 1.0014 0.3062
S 0.8077 1.6741 -1.3755
C 1.9846 0.5975 0.8072
H 3.7382 -1.1472 2.0643
H 4.0315 0.4923 2.6451
H 3.3211 -0.7122 3.7217
H 1.5783 0.8494 2.8848
H 1.3531 -1.9437 1.7121
H 0.9111 -1.4749 3.3460
H -0.8332 0.0497 2.4793
H -1.0981 -1.5754 1.8704
H -0.0196 -0.9923 -0.2830
H -3.1131 1.7526 -2.3168
H -3.1560 1.1943 -4.7900
H -1.0118 -2.2315 -4.0533
H 0.2044 1.8042 0.9289
H -0.3229 2.3889 -1.3939
H 2.6446 1.4641 0.7499
H 2.3987 -0.1653 0.1377

Rotational constants (GHz): 0.736, 0.258, 0.234

**C[C@@H]1CC[C@H](S(=O)(=O)c2ccncn2)[C@H](S)C1, C11H16N2O2S2**

33
C11H16N2O2S2
C 0.8317 2.5556 3.0689
C 0.2427 2.2824 1.6937
C -1.1118 1.5883 1.7945
C -1.6990 1.3032 0.4171
C -0.7556 0.4660 -0.4567
S -0.7905 -1.2346 0.1298
O 0.1806 -1.4594 1.1628
O -2.1649 -1.5700 0.3651
C -0.2836 -2.2185 -1.2790
C 0.5624 -3.2930 -1.0729
C 0.8316 -4.0617 -2.1962
N 0.3197 -3.7818 -3.3971
C -0.4796 -2.7186 -3.4603
N -0.8214 -1.9133 -2.4531
C 0.6263 1.1246 -0.5213
S 1.8852 0.1971 -1.4550
C 1.2082 1.4489 0.8528
H 0.9861 1.6193 3.6074
H 1.7935 3.0628 2.9922
H 0.1648 3.1799 3.6634
H 0.0899 3.2402 1.1814
H -0.9975 0.6546 2.3518
H -1.8053 2.2135 2.3597
H -1.8591 2.2464 -0.1122
H -2.6621 0.8028 0.4919
H -1.1727 0.3702 -1.4619
H 0.9891 -3.4936 -0.1028
H 1.4826 -4.9237 -2.1383
H -0.8988 -2.4826 -4.4289
H 0.4712 2.0665 -1.0522
H 1.2508 0.2107 -2.6344
H 2.1425 1.9954 0.7110
H 1.4428 0.5222 1.3789

Rotational constants (GHz): 0.813, 0.275, 0.247

**CCc1cocc1Br, C6H7BrO**

15
C6H7BrO
C 0.2789 0.8654 -1.8696
C 1.0209 0.0306 -0.8273
C 0.1415 -0.3815 0.3053
C -0.4180 -1.5942 0.5424
O -1.1893 -1.5819 1.6653
C -1.1261 -0.3241 2.1687
C -0.3346 0.4411 1.3809
Br 0.0897 2.2367 1.6631
H -0.1553 1.7547 -1.4155
H 0.9561 1.1833 -2.6610
H -0.5275 0.2878 -2.3194
H 1.4388 -0.8609 -1.2949
H 1.8600 0.6046 -0.4309
H -0.3608 -2.5331 0.0228
H -1.6744 -0.1285 3.0702

Rotational constants (GHz): 1.831, 1.160, 0.748

**CP(C)/C=C/[C@@H](O)Cl, C5H10ClOP**

18
C5H10ClOP
C -0.7166 1.9370 1.4174
P -0.3836 1.5397 -0.3468
C 1.3441 2.1609 -0.4478
C -0.0296 -0.2316 -0.1618
C -0.6797 -1.1484 -0.8802
C -0.4452 -2.6155 -0.7642
O 0.5212 -2.8893 0.1816
Cl -2.0253 -3.4111 -0.3184
H -1.6683 1.4995 1.7143
H 0.0690 1.5626 2.0754
H -0.7884 3.0184 1.5311
H 1.7752 1.8811 -1.4076
H 1.9681 1.7631 0.3537
H 1.3369 3.2489 -0.3834
H 0.7165 -0.5577 0.5577
H -1.4338 -0.8602 -1.6021
H -0.2135 -3.0576 -1.7324
H 0.6533 -3.8396 0.2134

Rotational constants (GHz): 2.980, 0.561, 0.527

**ClCc1cccc(CBr)c1, C8H8BrCl**

18
C8H8BrCl
Cl -1.1694 -0.2941 -3.4837
C -0.7485 1.0155 -2.3260
C -0.0536 0.4712 -1.1213
C 1.3369 0.3920 -1.0829
C 1.9779 -0.1205 0.0383
C 1.2334 -0.5558 1.1273
C -0.1582 -0.4829 1.1014
C -0.9608 -0.9351 2.2714
Br -1.3071 0.5511 3.5045
C -0.7915 0.0312 -0.0269
H -1.6845 1.4989 -2.0651
H -0.1190 1.7107 -2.8719
H 1.9151 0.7290 -1.9330
H 3.0566 -0.1784 0.0641
H 1.7314 -0.9473 2.0044
H -0.4437 -1.6804 2.8653
H -1.9419 -1.2976 1.9859
H -1.8731 0.0925 -0.0517

Rotational constants (GHz): 1.669, 0.319, 0.287